Isomers of C11H13NS (computed, isolated molecules, 298.15 K, ±1 kJ/mol)

isomer	ΔH relative to the lowest isomer listed (kJ/mol)
S[C@@H]1CCC=C[C@@H]1c1ccncc1	3.9
S[C@@H]1CCC=C[C@H]1c1ccncc1	0.0